Bonds broken and formed (calculated, gas phase, 298.15 K, bond dissociation enthalpies in kJ/mol, from a machine-learned potential, ±2 kJ/mol)

CCCNCCc1ccccc1 + F -> FCc1ccccc1 + CCCNC; broken C-C in CCCNCCc1ccccc1 296.6, F-H in F 570.3; formed C-F in FCc1ccccc1 414.0, C-H in CCCNC 386.5; ΔH 866.9 - 800.5 = 66.4 kJ/mol